**Length of the C=O bond by substituent (calculated, gas phase)**

substituent: molecule, length of the C=O bond (Å)
- methylsulfonyl: CONC(=O)NS(C)(=O)=O, 1.208
- propynyl: CC#CNC(=O)NOC, 1.206
- H: CONC(N)=O, 1.212
- trifluoromethyl: CONC(=O)NC(F)(F)F, 1.204
- 4-aminophenyl: CONC(=O)Nc1ccc(N)cc1, 1.214